Calculated conformers of COCO[C@H]1C[C@H](C(F)(F)F)S[C@]2(C(F)F)CCCC[C@H]12 (isolated molecules, atoms numbered as in the SMILES, hydrogens last, machine-learned potential, ±0.4 kJ/mol)

conformer	shape	relative energy (kJ/mol)
1	C1-O2-C3-O4 72°; O2-C3-O4-C5 74°; C3-O4-C5-C6 88°; C6-C7-C8-F9 -53°; S12-C13-C14-F15 -177°	0.00
2	C1-O2-C3-O4 -177°; O2-C3-O4-C5 70°; C3-O4-C5-C6 83°; C6-C7-C8-F9 -65°; S12-C13-C14-F15 67°	1.83
3	C1-O2-C3-O4 72°; O2-C3-O4-C5 75°; C3-O4-C5-C6 88°; C6-C7-C8-F9 -54°; S12-C13-C14-F15 60°	1.89
4	C1-O2-C3-O4 -177°; O2-C3-O4-C5 72°; C3-O4-C5-C6 95°; C6-C7-C8-F9 -175°; S12-C13-C14-F15 -177°	4.17
5	C1-O2-C3-O4 -72°; O2-C3-O4-C5 -86°; C3-O4-C5-C6 67°; C6-C7-C8-F9 -57°; S12-C13-C14-F15 -67°	6.90